Computed conformers of CC(C)(CCc1ccon1)CS[C@H]1CC[C@@H]2CCCN[C@@H]21 (gas phase, atoms numbered as in the SMILES, hydrogens last, from a machine-learned potential, ±0.1 kcal/mol)

| conformer | shape | ΔE (kcal/mol) |
| --- | --- | --- |
| 1 | C1-C2-C4-C5 -167°; C2-C4-C5-C6 -63°; C4-C5-C6-C7 -67°; C1-C2-C11-S12 -63°; C2-C11-S12-C13 -99°; C15 on C16 axial; C13 on C21 equatorial | 0.00 |
| 2 | C1-C2-C4-C5 56°; C2-C4-C5-C6 68°; C4-C5-C6-C7 -126°; C1-C2-C11-S12 66°; C2-C11-S12-C13 -148°; C15 on C16 axial; C13 on C21 equatorial | 3.29 |
| 3 | C1-C2-C4-C5 68°; C2-C4-C5-C6 180°; C4-C5-C6-C7 -66°; C1-C2-C11-S12 -177°; C2-C11-S12-C13 167°; C15 on C16 axial; C13 on C21 equatorial | 3.39 |
| 4 | C1-C2-C4-C5 -165°; C2-C4-C5-C6 -63°; C4-C5-C6-C7 -66°; C1-C2-C11-S12 -56°; C2-C11-S12-C13 -172°; C15 on C16 axial; C13 on C21 equatorial | 3.52 |
| 5 | C1-C2-C4-C5 -173°; C2-C4-C5-C6 -176°; C4-C5-C6-C7 -165°; C1-C2-C11-S12 67°; C2-C11-S12-C13 178°; C15 on C16 axial; C13 on C21 equatorial | 4.34 |